# Bond lengths and angles (computed, gas phase, atoms numbered as in the SMILES, hydrogens last)

## Nc1ccc(/C=C(\c2ccccc2)C2CC2)cc1

| bond | length (Å) |
| --- | --- |
| N1-C2 | 1.397 |
| C2:C3 | 1.397 |
| C3:C4 | 1.385 |
| C4:C5 | 1.399 |
| C5-C6 | 1.470 |
| C6=C7 | 1.346 |
| C7-C8 | 1.485 |
| C8:C9 | 1.398 |
| C9:C10 | 1.388 |
| C10:C11 | 1.392 |
| C11:C12 | 1.390 |
| C12:C13 | 1.391 |
| C7-C14 | 1.489 |
| C14-C15 | 1.513 |
| C15-C16 | 1.502 |
| C5:C17 | 1.397 |
| C17:C18 | 1.387 |
| C18:C2 | 1.395 |
| C13:C8 | 1.397 |
| C16-C14 | 1.499 |

| angle | value (degrees) |
| --- | --- |
| N1-C2-C3 | 120.7 |
| N1-C2-C18 | 120.8 |
| C3-C2-C18 | 118.5 |
| C2-C3-C4 | 120.8 |
| C3-C4-C5 | 121.3 |
| C4-C5-C6 | 123.3 |
| C4-C5-C17 | 117.4 |
| C6-C5-C17 | 119.2 |
| C5-C6-C7 | 128.4 |
| C6-C7-C8 | 123.7 |
| C6-C7-C14 | 121.8 |
| C8-C7-C14 | 114.5 |
| C7-C8-C9 | 120.5 |
| C7-C8-C13 | 120.9 |

## Nc1ccc(/C=C(/c2ccncc2)C2CC2)cc1

| bond | length (Å) |
| --- | --- |
| N1-C2 | 1.394 |
| C2:C3 | 1.397 |
| C3:C4 | 1.386 |
| C4:C5 | 1.400 |
| C5-C6 | 1.463 |
| C6=C7 | 1.350 |
| C7-C8 | 1.481 |
| C8:C9 | 1.396 |
| C9:C10 | 1.389 |
| C10:N11 | 1.335 |
| N11:C12 | 1.337 |
| C12:C13 | 1.387 |
| C7-C14 | 1.493 |
| C14-C15 | 1.503 |
| C15-C16 | 1.501 |
| C5:C17 | 1.400 |
| C17:C18 | 1.385 |
| C18:C2 | 1.396 |
| C13:C8 | 1.397 |
| C16-C14 | 1.506 |

| angle | value (degrees) |
| --- | --- |
| N1-C2-C3 | 120.7 |
| N1-C2-C18 | 120.8 |
| C3-C2-C18 | 118.5 |
| C2-C3-C4 | 120.8 |
| C3-C4-C5 | 121.3 |
| C4-C5-C6 | 124.5 |
| C4-C5-C17 | 117.2 |
| C6-C5-C17 | 118.2 |
| C5-C6-C7 | 129.6 |
| C6-C7-C8 | 119.5 |
| C6-C7-C14 | 124.1 |
| C8-C7-C14 | 116.5 |
| C7-C8-C9 | 120.8 |
| C7-C8-C13 | 123.0 |

## O=C(O)/C(=C/C1CCC1)C1CC1

| bond | length (Å) |
| --- | --- |
| O1=C2 | 1.206 |
| C2-O3 | 1.354 |
| C2-C4 | 1.485 |
| C4=C5 | 1.344 |
| C5-C6 | 1.483 |
| C6-C7 | 1.551 |
| C7-C8 | 1.543 |
| C8-C9 | 1.543 |
| C4-C10 | 1.487 |
| C10-C11 | 1.505 |
| C11-C12 | 1.501 |
| C9-C6 | 1.554 |
| C12-C10 | 1.502 |

| angle | value (degrees) |
| --- | --- |
| O1-C2-O3 | 121.5 |
| O1-C2-C4 | 124.3 |
| O3-C2-C4 | 114.2 |
| C2-C4-C5 | 119.7 |
| C2-C4-C10 | 114.9 |
| C5-C4-C10 | 125.4 |
| C4-C5-C6 | 126.8 |
| C5-C6-C7 | 117.8 |
| C5-C6-C9 | 118.1 |
| C7-C6-C9 | 87.2 |
| C6-C7-C8 | 88.4 |
| C7-C8-C9 | 87.9 |
| C8-C9-C6 | 88.3 |
| C4-C10-C11 | 120.8 |

## O=C(O)/C(=C/F)C1CC1

| bond | length (Å) |
| --- | --- |
| O1=C2 | 1.206 |
| C2-O3 | 1.352 |
| C2-C4 | 1.478 |
| C4=C5 | 1.337 |
| C5-F6 | 1.335 |
| C4-C7 | 1.479 |
| C7-C8 | 1.510 |
| C8-C9 | 1.497 |
| C9-C7 | 1.510 |

| angle | value (degrees) |
| --- | --- |
| O1-C2-O3 | 121.5 |
| O1-C2-C4 | 124.8 |
| O3-C2-C4 | 113.7 |
| C2-C4-C5 | 117.2 |
| C2-C4-C7 | 121.1 |
| C5-C4-C7 | 121.7 |
| C4-C5-F6 | 121.1 |
| C4-C7-C8 | 122.7 |
| C4-C7-C9 | 123.1 |
| C8-C7-C9 | 59.4 |
| C7-C8-C9 | 60.3 |
| C8-C9-C7 | 60.3 |